Distorted molecules, calculated positions (Å) and forces (meV/Å, ±9). Atoms in the order of the SMILES, hydrogens last

O=C(CCO)CCCO:

Energy above the relaxed shape: 247 meV

atom x y z Fx Fy Fz
O1 0.586 -0.407 1.240 -93 914 -877
C2 0.627 0.214 0.168 -401 -1797 1837
C3 1.718 -0.072 -0.779 590 1258 -2149
C4 2.877 -0.885 -0.259 -733 -513 -137
O5 2.447 -2.195 0.066 -195 -238 489
C6 -0.440 1.180 -0.230 68 722 735
C7 -1.671 1.141 0.656 -504 118 1211
C8 -2.499 -0.139 0.516 2242 -214 97
O9 -2.822 -0.216 -0.848 381 815 -277
H10 2.065 0.930 -1.165 -118 -846 210
H11 1.263 -0.566 -1.669 245 226 524
H12 3.664 -0.996 -1.005 -166 82 -11
H13 3.284 -0.385 0.595 423 274 675
H14 1.803 -2.124 0.797 507 200 -572
H15 -0.702 1.049 -1.264 -35 -93 -520
H16 0.033 2.170 -0.136 -140 -107 -181
H17 -1.383 1.247 1.725 -13 -144 -659
H18 -2.335 2.002 0.458 347 -346 -207
H19 -1.877 -1.022 0.864 -694 865 -465
H20 -3.361 -0.073 1.129 -957 48 597
H21 -3.293 -1.005 -1.004 -751 -1226 -316

CO/C(CB(O)O)=N/CC(=O)O:

Energy above the relaxed shape: 9253 meV

atom x y z Fx Fy Fz
C1 -2.486 -0.735 -1.784 9155 17202 7760
O2 -0.898 -0.863 -1.451 -9124 -10995 -8502
C3 -0.302 -0.043 -0.873 926 8113 3180
C4 1.003 -0.439 -0.688 3456 1083 -6359
B5 1.145 -1.448 0.241 5009 -8577 6245
O6 2.574 -1.752 0.923 -4867 10745 -13932
O7 0.363 -2.550 0.377 -1329 226 -739
N8 -0.921 1.032 -0.651 1101 4075 4885
C9 -0.137 1.946 0.397 -1516 5542 -7566
C10 0.312 1.661 1.698 -2469 -3892 -1836
O11 0.190 0.465 1.951 1238 559 2434
O12 0.794 2.655 2.359 1362 -2008 4733
H13 -2.902 -1.439 -2.026 -6423 -13781 -6162
H14 -2.676 0.363 -2.169 585 -2795 -23
H15 -2.809 -0.601 -0.751 -169 213 149
H16 1.677 0.277 -0.466 1976 2753 581
H17 1.393 -0.875 -1.821 -963 939 3212
H18 2.675 -2.213 1.569 989 -8708 11756
H19 -0.375 -2.574 -0.284 973 249 1089
H20 0.841 2.247 -0.124 -936 -362 369
H21 -0.688 3.064 0.252 1260 -2986 887
H22 1.021 2.086 3.240 -233 2405 -2160

O=C(/C=C\O)Cc1ccc([N+](=O)[O-])cc1:

Energy above the relaxed shape: 7215 meV

atom x y z Fx Fy Fz
O1 -2.094 -2.041 -0.941 -1691 -11205 348
C2 -1.917 -0.940 -1.029 3579 9360 -1191
C3 -2.748 -0.014 -0.226 11052 5490 -8880
C4 -3.604 -0.443 0.463 -13125 -3832 11108
O5 -4.037 -1.725 0.637 2800 -139 -1784
C6 -0.631 -0.464 -1.866 -6907 12370 8512
C7 0.431 0.067 -0.915 -1281 -39 -1335
C8 0.842 1.371 -0.734 3252 -2153 3546
C9 1.933 1.586 0.279 -5123 6544 -5255
C10 2.416 0.622 0.957 3987 -6301 1898
N11 3.553 0.966 1.903 -3208 -2412 -1636
O12 4.043 -0.044 2.421 968 2030 492
O13 3.664 2.155 2.014 2245 706 1783
C14 2.227 -0.794 0.686 -10481 13224 -9903
C15 0.967 -0.931 -0.203 5727 -5095 3942
H16 -2.442 1.019 -0.271 -341 169 208
H17 -4.276 0.153 1.212 1527 -360 -1702
H18 -3.264 -2.150 0.085 -1961 -460 961
H19 -1.089 0.641 -2.285 1161 -3008 220
H20 -0.345 -0.985 -2.540 3343 -6795 -8083
H21 0.324 2.167 -1.093 -1042 2199 -1395
H22 2.185 2.704 0.404 -160 -2265 132
H23 2.557 -1.403 1.209 5514 -10406 8194
H24 0.672 -2.058 -0.298 164 2375 -183

N/C=C\C=N\C(F)F:

Energy above the relaxed shape: 3657 meV

atom x y z Fx Fy Fz
N1 -0.623 -1.976 0.245 -5454 -5746 -12109
C2 -0.114 -1.485 1.192 -170 -10257 11681
C3 0.296 -0.386 1.364 6406 16787 7281
C4 0.316 0.785 0.519 1723 -492 -361
N5 -0.060 0.526 -0.674 -379 1762 -3535
C6 0.041 1.577 -1.719 4019 -806 1815
F7 0.920 2.614 -1.318 -831 -854 -170
F8 0.653 1.115 -2.879 -1511 93 1541
H9 -0.918 -2.957 0.115 533 1315 423
H10 -0.553 -1.368 -0.593 -506 -734 265
H11 -0.115 -2.196 2.222 126 1635 -2743
H12 0.619 0.027 2.493 -741 -1753 -2901
H13 0.886 1.754 0.787 -1302 -1510 -136
H14 -0.863 2.059 -1.844 -1909 557 -1053

CN(C)CC(=O)C(=O)O:

Energy above the relaxed shape: 2565 meV

atom x y z Fx Fy Fz
C1 0.113 2.208 -0.790 6098 -34 3956
N2 0.718 0.714 -0.387 -3050 5650 -1042
C3 0.771 0.081 -1.612 5851 983 -3635
C4 -0.393 0.153 0.242 -2222 1553 3007
C5 0.056 -1.005 0.994 -6213 -964 -292
O6 1.051 -1.569 0.892 6370 -2126 -462
C7 -1.014 -1.815 1.744 -997 -164 1965
O8 -2.125 -1.428 1.982 -276 435 -551
O9 -0.584 -2.987 2.237 3817 632 -1846
H10 -0.737 2.311 -1.320 -2844 -577 -1998
H11 0.956 2.833 -1.195 -747 -1080 -335
H12 0.019 2.716 0.182 -500 -398 -128
H13 0.035 0.092 -2.365 -1926 203 -228
H14 1.148 -0.888 -1.464 291 -1557 -76
H15 1.671 0.652 -2.173 -1647 -1452 813
H16 -0.780 0.777 1.103 452 -1 -661
H17 -1.341 0.103 -0.357 788 -855 321
H18 0.450 -2.976 1.888 -3245 -250 1191

CO/C=C\C=C/[SiH3]:

Energy above the relaxed shape: 4347 meV

atom x y z Fx Fy Fz
C1 -2.070 1.116 2.504 -584 6968 3042
O2 -1.457 0.836 1.324 -2900 3235 582
C3 -0.539 -0.031 1.499 2846 4597 -12926
C4 0.125 -0.289 0.284 -2681 3476 740
C5 -0.027 0.423 -0.993 -1207 2562 -3470
C6 0.652 0.219 -2.215 1747 -3203 5204
Si7 2.078 -1.177 -2.273 -1207 2039 -922
H8 -3.007 1.881 2.672 2455 -1677 -1700
H9 -1.393 1.393 3.402 49 728 -1803
H10 -2.337 0.316 2.949 -2913 -6199 2343
H11 -0.388 -0.723 2.056 733 -7403 8361
H12 0.741 -1.064 0.314 2802 -3141 -67
H13 -0.826 1.324 -1.244 1725 -2324 1804
H14 0.601 0.818 -3.047 -770 1448 -1598
H15 2.773 -1.382 -0.945 -250 -61 -750
H16 1.321 -2.271 -2.853 49 -900 304
H17 2.932 -0.772 -3.461 105 -145 853

CS(=O)(=O)c1ccc([C@H]2CO2)cc1:

Energy above the relaxed shape: 474 meV

atom x y z Fx Fy Fz
C1 -2.220 3.003 -0.120 35 199 179
S2 -0.549 2.853 -0.679 2987 2837 3094
O3 -0.547 3.058 -2.098 75 111 -42
O4 0.351 3.735 0.266 -3287 -3217 -3309
C5 -0.167 1.157 -0.374 121 48 166
C6 0.341 0.783 0.866 16 -11 58
C7 0.633 -0.553 1.104 -13 -20 -29
C8 0.423 -1.505 0.105 15 -4 1
C9 0.768 -2.930 0.336 -8 10 16
C10 2.100 -3.320 0.812 -27 -24 -3
O11 0.975 -3.329 1.689 10 1 -16
C12 -0.089 -1.113 -1.131 -7 13 29
C13 -0.382 0.221 -1.378 -28 55 -92
H14 -2.498 4.042 -0.291 17 -35 15
H15 -2.850 2.338 -0.702 54 -41 -50
H16 -2.263 2.766 0.939 15 10 -12
H17 0.514 1.535 1.622 10 33 -16
H18 1.018 -0.872 2.062 -4 12 -2
H19 0.216 -3.648 -0.260 -3 -3 -10
H20 2.824 -2.539 1.006 20 21 11
H21 2.493 -4.296 0.558 -1 11 5
H22 -0.252 -1.852 -1.904 -2 9 0
H23 -0.757 0.545 -2.339 8 -13 9

N#CCC[C@](N)(O)[SiH3]:

Energy above the relaxed shape: 189 meV

atom x y z Fx Fy Fz
N1 0.816 -0.361 3.346 1199 555 1275
C2 0.059 -0.687 2.557 -1211 -737 -1291
C3 -0.878 -1.088 1.508 -565 1182 -77
C4 -0.276 -1.034 0.098 -746 1048 -221
C5 0.128 0.367 -0.418 -1234 108 608
N6 1.335 0.828 0.191 -332 -540 504
O7 -1.087 1.208 -0.050 1063 -1018 -447
Si8 0.323 0.375 -2.324 489 -145 1063
H9 -1.747 -0.390 1.572 672 -495 -156
H10 -1.262 -2.073 1.712 49 -429 133
H11 0.563 -1.658 0.001 1217 -863 117
H12 -1.020 -1.441 -0.575 -325 13 -107
H13 1.295 0.811 1.220 167 282 -791
H14 1.629 1.716 -0.176 121 243 186
H15 -0.838 2.091 -0.301 -46 581 -56
H16 0.718 1.735 -2.651 140 446 -236
H17 -0.932 0.036 -2.925 -692 -189 -400
H18 1.375 -0.580 -2.702 34 -39 -103